Calculated geometry of C[S@@](=O)[C@@H](Cl)CC[Si](C)(C)C, C7H17ClOSSi (isolated molecules, Å, at the energy minimum):

28
C[S@@](=O)[C@@H](Cl)CC[Si](C)(C)C C7H17ClOSSi
H 0.681 -0.056 -1.472
C -0.617 2.080 -0.320
Cl 0.709 3.173 0.148
O -3.233 1.839 -0.142
H 2.043 -1.208 2.393
H -0.682 2.080 -1.409
H -1.407 4.854 -0.569
H 2.442 -2.512 -1.674
C 1.197 -1.820 2.077
H -0.386 -3.850 0.045
C -2.252 4.196 -0.760
H -3.186 4.703 -0.534
C 2.526 -2.521 -0.586
H 2.683 -3.555 -0.274
H -1.408 -2.426 0.210
H -1.344 0.138 0.016
H -0.323 0.747 1.315
H -0.656 -2.795 -1.341
Si 1.000 -1.805 0.218
H 3.418 -1.954 -0.316
H 1.697 0.525 -0.168
C 0.783 -0.036 -0.381
H 0.305 -1.444 2.579
C -0.501 -2.808 -0.261
H 1.371 -2.836 2.434
H -2.260 3.839 -1.788
C -0.419 0.681 0.229
S -2.181 2.771 0.329

Rotational constants (GHz): 1.218, 0.319, 0.281